**Enthalpies of isomers (calculated, gas phase, 298.15 K)**

C4H10N2 (±0.7 kJ/mol):

isomer: relative enthalpy (kJ/mol)
C/N=C/CCN: 0
C/N=C\CCN: 20

C4H10N2O2S (±1.7 kJ/mol):

CSCOC(=O)NCN: 0
CSNC(=O)NCCO: 9
COCNC(=O)NSC: 43
CSN(C(=O)O)N(C)C: 111
CS(=O)(=O)[C@@H]1C[N@@]1CN: 197